Calculated bond dissociation enthalpy by substituent (gas phase, 298.15 K, from a machine-learned potential, ±0.02 eV)

| substituent | molecule | product | bond dissociation enthalpy (eV) |
| --- | --- | --- | --- |
| 2-furyl | O=CC(Cc1ccco1)c1ccco1 | O=C[C](Cc1ccco1)c1ccco1 + [H] | 3.343 |
| methylthio | CSC(C=O)Cc1ccco1 | CS[C](C=O)Cc1ccco1 + [H] | 3.584 |
| formyl | O=CC(C=O)Cc1ccco1 | O=C[C](C=O)Cc1ccco1 + [H] | 3.675 |
| isopropyl | CC(C)C(C=O)Cc1ccco1 | CC(C)[C](C=O)Cc1ccco1 + [H] | 3.789 |
| allyl | C=CCC(C=O)Cc1ccco1 | C=CC[C](C=O)Cc1ccco1 + [H] | 3.813 |
| 2-oxopropyl | CC(=O)CC(C=O)Cc1ccco1 | CC(=O)C[C](C=O)Cc1ccco1 + [H] | 3.814 |
| silyl | O=CC([SiH3])Cc1ccco1 | O=C[C]([SiH3])Cc1ccco1 + [H] | 3.937 |
| H | O=CCCc1ccco1 | O=C[CH]Cc1ccco1 + [H] | 3.972 |